Distorted molecules: computed positions (Å) and forces (kJ/mol/Å, ±0.9); atoms in the order of the SMILES, hydrogens last

O=C(O)CCC#C[N+](=O)[O-]

Energy above the relaxed shape: 296.5 kJ/mol

{"atoms": ["O", "C", "O", "C", "C", "C", "C", "N", "O", "O", "H", "H", "H", "H", "H"],
 "positions": [[2.3, 1.409, 1.454], [2.438, 0.808, 0.441], [3.368, 0.449, -0.299], [1.146, 0.173, -0.163], [-0.155, 0.284, 0.742], [-1.358, -0.098, 0.048], [-2.317, -0.767, -0.496], [-3.521, -1.247, -1.089], [-3.294, -1.864, -2.034], [-4.613, -0.961, -0.45], [4.1, 0.895, 0.114], [1.086, 0.475, -1.094], [1.25, -0.868, -0.075], [-0.076, 0.103, 1.697], [-0.483, 1.54, 0.846]],
 "forces": [[211.6, 144.3, 144.0], [-859.4, -160.8, 60.2], [424.0, -1.8, -146.3], [-45.2, -77.5, 603.7], [-61.5, 693.2, -598.9], [-438.5, -438.2, -207.4], [363.9, 345.5, 295.5], [-81.4, 384.8, 618.4], [-89.3, -305.3, -458.9], [237.7, -106.0, -218.5], [173.7, 11.3, -17.9], [-97.0, 123.9, -443.5], [82.9, -154.1, -71.7], [52.3, -179.9, 462.9], [126.0, -279.3, -21.7]]}

CP(C)/C=C\C=C\S(C)(=O)=O

Energy above the relaxed shape: 556.0 kJ/mol

{"atoms": ["C", "P", "C", "C", "C", "C", "C", "S", "C", "O", "O", "H", "H", "H", "H", "H", "H", "H", "H", "H", "H", "H", "H", "H"],
 "positions": [[2.446, 1.777, -1.926], [1.559, 0.346, -1.854], [2.571, -0.845, -2.336], [1.905, 0.04, -0.084], [0.841, -0.453, 0.833], [-0.538, -0.288, 0.806], [-1.44, -0.746, 1.623], [-3.142, -0.976, 1.519], [-3.78, 0.379, 2.068], [-3.485, -2.062, 2.094], [-3.376, -0.86, 0.024], [2.444, 2.174, -3.071], [3.397, 1.651, -1.462], [1.919, 2.664, -1.554], [3.592, -0.708, -1.994], [2.752, -0.652, -3.608], [2.352, -1.848, -2.267], [2.847, -0.047, 0.248], [1.177, -0.434, 1.907], [-0.886, -0.399, -0.347], [-1.055, -0.914, 2.6], [-3.534, 1.301, 1.566], [-3.599, 0.415, 3.163], [-4.877, 0.284, 1.986]],
 "forces": [[79.6, 422.5, -351.4], [-608.0, 51.6, 286.2], [534.5, -75.2, -628.1], [-778.4, -179.2, 124.3], [563.9, 344.2, 114.2], [-165.4, -173.8, -785.1], [-3.0, 11.4, 341.3], [577.6, 976.7, -1587.9], [-312.8, 370.1, 381.2], [-442.3, -1306.5, 819.7], [21.5, -42.4, 322.1], [80.4, -122.2, 218.2], [104.5, 46.4, -8.1], [-2.1, -54.7, 67.9], [35.9, -7.6, 28.9], [-54.8, -64.8, 312.2], [-103.5, -192.8, 34.5], [329.9, -18.0, 119.0], [29.6, -80.6, -84.1], [20.2, 126.2, 225.8], [4.4, -42.2, 117.4], [55.4, -13.3, -14.1], [2.5, 43.0, -44.6], [30.7, -18.7, -9.5]]}

N#CCC(=O)NCc1ccco1

Energy above the relaxed shape: 31.0 kJ/mol

{"atoms": ["N", "C", "C", "C", "O", "N", "C", "C", "C", "C", "C", "O", "H", "H", "H", "H", "H", "H", "H", "H"],
 "positions": [[-0.039, -0.149, 4.08], [-0.85, -0.454, 3.31], [-1.847, -0.779, 2.256], [-1.239, -1.044, 0.881], [-2.017, -1.293, -0.008], [0.097, -0.972, 0.778], [0.736, -1.181, -0.482], [0.848, 0.131, -1.211], [0.133, 0.682, -2.25], [0.728, 2.002, -2.511], [1.73, 2.093, -1.639], [1.857, 0.975, -0.843], [-2.412, -1.642, 2.547], [-2.569, 0.079, 2.177], [0.66, -0.658, 1.576], [1.769, -1.594, -0.391], [0.109, -1.815, -1.068], [-0.684, 0.261, -2.757], [0.446, 2.68, -3.224], [2.469, 2.874, -1.367]],
 "forces": [[-20.1, -16.9, -24.2], [-36.5, 5.8, -23.2], [38.1, 138.6, 68.0], [-40.9, 34.3, 84.3], [-2.6, -29.4, -85.4], [63.3, -15.5, 127.8], [123.4, 124.6, -76.1], [-36.5, 13.6, -127.6], [146.2, 89.1, 94.2], [-34.9, -278.1, 131.2], [193.5, 80.2, 145.5], [-54.0, 26.7, -28.2], [-24.4, -45.3, 10.2], [70.5, -78.2, -4.2], [-54.3, -25.4, -57.4], [-92.1, 5.9, 25.5], [-26.0, -57.3, -33.9], [-79.2, -49.4, -36.7], [-57.5, 142.4, -139.0], [-76.2, -65.9, -51.0]]}